Computed conformers of CCCC(=N)OC (isolated molecules, atoms numbered as in the SMILES, hydrogens last, machine-learned potential, ±0.4 kJ/mol)

conformer,shape,relative energy (kJ/mol)
1,C1-C2-C3-C4 -60°; C2-C3-C4-N5 117°; C3-C4-O6-C7 180°,0.0
2,C1-C2-C3-C4 -180°; C2-C3-C4-N5 -111°; C3-C4-O6-C7 -179°,1.2
3,C1-C2-C3-C4 -61°; C2-C3-C4-N5 -76°; C3-C4-O6-C7 -177°,3.1
4,C1-C2-C3-C4 60°; C2-C3-C4-N5 -120°; C3-C4-O6-C7 -179°,10.3
5,C1-C2-C3-C4 -179°; C2-C3-C4-N5 -108°; C3-C4-O6-C7 -178°,10.7